Reaction energies, calculated (gas phase, 298.15 K, ±3 kJ/mol)

{"reaction": "O=C(O)c1nccc(C2CC2)n1 + ClCl -> O=C(O)c1nc(Cl)cc(C2CC2)n1 + Cl", "type": "chlorination of the aromatic ring", "reaction_enthalpy_kj_per_mol": -106.1}
{"reaction": "O=C(O)c1nccc(C2CC2)n1 + ClCl -> O=C(O)c1nccc(C2CC2Cl)n1 + Cl", "type": "chlorination of a saturated carbon", "reaction_enthalpy_kj_per_mol": -114.6}
{"reaction": "O=C(O)c1nccc(C2CC2)n1 + O[N+](=O)[O-] -> O=C(O)c1ncc([N+](=O)[O-])c(C2CC2)n1 + O", "type": "nitration of the aromatic ring with nitric acid", "reaction_enthalpy_kj_per_mol": -92.8}
{"reaction": "O=C(O)c1nccc(C2CC2)n1 + [H][H] -> CCCc1ccnc(C(=O)O)n1", "type": "opening of the three-membered ring with hydrogen", "reaction_enthalpy_kj_per_mol": -139.1}
{"reaction": "O=C(O)c1nccc(C2CC2)n1 + C -> Cc1nccc(C2CC2)n1 + O=CO", "type": "exchange of groups with methane", "reaction_enthalpy_kj_per_mol": 15.6}
{"reaction": "O=C(O)c1nccc(C2CC2)n1 + [H][H] -> CC(C)c1ccnc(C(=O)O)n1", "type": "opening of the three-membered ring with hydrogen", "reaction_enthalpy_kj_per_mol": -145.6}
{"reaction": "O=C(O)c1nccc(C2CC2)n1 + CO -> COC(=O)c1nccc(C2CC2)n1 + O", "type": "esterification with methanol", "reaction_enthalpy_kj_per_mol": -9.1}
{"reaction": "O=C(O)c1nccc(C2CC2)n1 + ClCl -> O=C(O)c1ncc(Cl)c(C2CC2)n1 + Cl", "type": "chlorination of the aromatic ring", "reaction_enthalpy_kj_per_mol": -112.6}
{"reaction": "O=C(O)c1nccc(F)n1 -> Fc1ccncn1 + O=C=O", "type": "loss of carbon dioxide", "reaction_enthalpy_kj_per_mol": -39.0}
{"reaction": "O=C(O)c1nccc(F)n1 + C -> Cc1nccc(F)n1 + O=CO", "type": "exchange of groups with methane", "reaction_enthalpy_kj_per_mol": 4.3}
{"reaction": "O=C(O)c1nccc(F)n1 + O[N+](=O)[O-] -> O=C(O)c1ncc([N+](=O)[O-])c(F)n1 + O", "type": "nitration of the aromatic ring with nitric acid", "reaction_enthalpy_kj_per_mol": -73.7}
{"reaction": "O=C(O)c1nccc(F)n1 + CO -> COC(=O)c1nccc(F)n1 + O", "type": "esterification with methanol", "reaction_enthalpy_kj_per_mol": -13.5}
{"reaction": "O=C(O)c1nccc(F)n1 + CN -> CNC(=O)c1nccc(F)n1 + O", "type": "condensation of the acid with methylamine", "reaction_enthalpy_kj_per_mol": -43.4}
{"reaction": "O=C(O)c1nccc(F)n1 + ClCl -> O=C(O)c1ncc(Cl)c(F)n1 + Cl", "type": "chlorination of the aromatic ring", "reaction_enthalpy_kj_per_mol": -102.4}
{"reaction": "O=C(O)c1nccc(F)n1 + ClCl -> O=C(O)c1nc(F)cc(Cl)n1 + Cl", "type": "chlorination of the aromatic ring", "reaction_enthalpy_kj_per_mol": -120.2}
{"reaction": "O=C(O)c1nccc(F)n1 + O[N+](=O)[O-] -> O=C(O)c1nc(F)cc([N+](=O)[O-])n1 + O", "type": "nitration of the aromatic ring with nitric acid", "reaction_enthalpy_kj_per_mol": -96.5}